## Conformers of C=C(C)C(=C=O)C[N+](=O)[O-], computed (gas phase, atoms numbered as in the SMILES, hydrogens last, ±0.4 kJ/mol)

| conformer | shape | relative energy (kJ/mol) |
| --- | --- | --- |
| 1 | C1-C2-C4-C5 175°; C2-C4-C7-N8 73°; C4-C7-N8-O9 47° | 0.0 |
| 2 | C1-C2-C4-C5 -30°; C2-C4-C7-N8 -73°; C4-C7-N8-O9 -78° | 10.7 |